Computed bonds broken and formed (gas phase, 298.15 K, bond dissociation enthalpies in kcal/mol, ±0.5 kcal/mol)

OCC1CCCC(S)N1 + methane, C → CCC1CCCC(S)N1 + water, O: ΔH -8.7 kcal/mol
  broken: C-O in OCC1CCCC(S)N1 95.2, C-H in methane, C 104.7
  formed: C-C in CCC1CCCC(S)N1 90.0, O-H in water, O 118.6